**Computed enthalpies of homolysis (isolated molecules, 298.15 K, ±1.9 kJ/mol)**

Oc1ccc(F)cc1

bond: radicals formed | enthalpy of homolysis (kJ/mol)
C-O: hydroxyl radical, [OH] + Fc1cc[c]cc1 | 465
C-F: Oc1cc[c]cc1 + fluorine atom, [F] | 528
O-H: [O]c1ccc(F)cc1 + hydrogen atom, [H] | 360
C-H: Oc1[c]cc(F)cc1 + hydrogen atom, [H] | 475
C-H: Oc1c[c]c(F)cc1 + hydrogen atom, [H] | 482

Oc1ccc(O)cc1

C-O: hydroxyl radical, [OH] + Oc1cc[c]cc1 | 463
O-H: [O]c1ccc(O)cc1 + hydrogen atom, [H] | 348
C-H: Oc1[c]cc(O)cc1 + hydrogen atom, [H] | 474

Sc1ccc(Br)cc1

C-S: sulfanyl radical, [SH] + Brc1cc[c]cc1 | 368
C-Br: Sc1cc[c]cc1 + bromine atom, [Br] | 345
S-H: [S]c1ccc(Br)cc1 + hydrogen atom, [H] | 335
C-H: Sc1[c]cc(Br)cc1 + hydrogen atom, [H] | 472
C-H: Sc1c[c]c(Br)cc1 + hydrogen atom, [H] | 477

Sc1ccc(Cl)cc1

C-S: sulfanyl radical, [SH] + Clc1cc[c]cc1 | 368
C-Cl: Sc1cc[c]cc1 + chlorine atom, [Cl] | 406
S-H: [S]c1ccc(Cl)cc1 + hydrogen atom, [H] | 335
C-H: Sc1[c]cc(Cl)cc1 + hydrogen atom, [H] | 473
C-H: Sc1c[c]c(Cl)cc1 + hydrogen atom, [H] | 479

C#Cc1cccc(O)c1

C-C: [C]#C + Oc1c[c]ccc1 | 584
C-O: C#Cc1c[c]ccc1 + hydroxyl radical, [OH] | 467
C-H: [C]#Cc1cccc(O)c1 + hydrogen atom, [H] | 547
C-H: C#Cc1[c]ccc(O)c1 + hydrogen atom, [H] | 481
C-H: C#Cc1c[c]cc(O)c1 + hydrogen atom, [H] | 473
C-H: C#Cc1cc[c]c(O)c1 + hydrogen atom, [H] | 476
O-H: C#Cc1cccc([O])c1 + hydrogen atom, [H] | 370
C-H: C#Cc1[c]c(O)ccc1 + hydrogen atom, [H] | 480

CSc1cccc(S)c1

C-S: methyl radical, [CH3] + [S]c1cccc(S)c1 | 283
C-S: C[S] + Sc1c[c]ccc1 | 361
C-S: CSc1c[c]ccc1 + sulfanyl radical, [SH] | 366
C-H: [CH2]Sc1cccc(S)c1 + hydrogen atom, [H] | 393
C-H: CSc1[c]ccc(S)c1 + hydrogen atom, [H] | 472
C-H: CSc1c[c]cc(S)c1 + hydrogen atom, [H] | 470
C-H: CSc1cc[c]c(S)c1 + hydrogen atom, [H] | 477
S-H: CSc1cccc([S])c1 + hydrogen atom, [H] | 335
C-H: CSc1[c]c(S)ccc1 + hydrogen atom, [H] | 470

Fc1cccc(F)c1

C-F: fluorine atom, [F] + Fc1c[c]ccc1 | 528
C-H: Fc1[c]ccc(F)c1 + hydrogen atom, [H] | 486
C-H: Fc1c[c]cc(F)c1 + hydrogen atom, [H] | 474
C-H: Fc1[c]c(F)ccc1 + hydrogen atom, [H] | 494

N#Cc1cccc(N)c1

C-C: [C]#N + Nc1c[c]ccc1 | 561
C-N: N#Cc1c[c]ccc1 + amino radical, [NH2] | 441
C-H: N#Cc1[c]ccc(N)c1 + hydrogen atom, [H] | 483
C-H: N#Cc1c[c]cc(N)c1 + hydrogen atom, [H] | 473
C-H: N#Cc1cc[c]c(N)c1 + hydrogen atom, [H] | 475
N-H: N#Cc1cccc([NH])c1 + hydrogen atom, [H] | 389
C-H: N#Cc1[c]c(N)ccc1 + hydrogen atom, [H] | 481